Calculated conformers (isolated molecules, atoms numbered as in the SMILES, hydrogens last, from a machine-learned potential, ±0.4 kJ/mol)

NS(=O)(=O)[C@]1(CN(/C=N/O)c2nnc[nH]2)Cc2cccnc2C1

conformer: shape, energy above the lowest (kJ/mol)
1: H24-N1-S2-O3 159°; N1-S2-C5-C6 53°; S2-C5-C6-N7 66°; C5-C6-N7-C8 86°; C6-N7-C8-N9 -176°; hydrogen bond N1-H···N12 2.00 Å; hydrogen bond N15-H···N9 2.03 Å, 0.00
2: H24-N1-S2-O3 -128°; N1-S2-C5-C6 179°; S2-C5-C6-N7 166°; C5-C6-N7-C8 -93°; C6-N7-C8-N9 170°; hydrogen bond N15-H···N9 2.02 Å, 12.78
3: H24-N1-S2-O3 178°; N1-S2-C5-C6 -168°; S2-C5-C6-N7 -63°; C5-C6-N7-C8 94°; C6-N7-C8-N9 177°; hydrogen bond N15-H···N9 2.00 Å, 14.59
4: H24-N1-S2-O3 -136°; N1-S2-C5-C6 -169°; S2-C5-C6-N7 -64°; C5-C6-N7-C8 94°; C6-N7-C8-N9 178°; hydrogen bond N15-H···N9 2.00 Å, 16.28
5: H24-N1-S2-O3 -136°; N1-S2-C5-C6 170°; S2-C5-C6-N7 65°; C5-C6-N7-C8 -94°; C6-N7-C8-N9 -178°; hydrogen bond N15-H···N9 2.01 Å, 19.80

NS(=O)(=O)[C@]1(CN(/C=N\O)c2nnc[nH]2)Cc2cccnc2C1

1: H24-N1-S2-O3 30°; N1-S2-C5-C6 54°; S2-C5-C6-N7 67°; C5-C6-N7-C8 94°; C6-N7-C8-N9 -152°; hydrogen bond N1-H···N12 2.01 Å; hydrogen bond N15-H···O10 1.88 Å, 0.00
2: H24-N1-S2-O3 -26°; N1-S2-C5-C6 -59°; S2-C5-C6-N7 -56°; C5-C6-N7-C8 -57°; C6-N7-C8-N9 -53°; hydrogen bond N1-H···N12 1.97 Å, 9.22
3: H24-N1-S2-O3 2°; N1-S2-C5-C6 -65°; S2-C5-C6-N7 174°; C5-C6-N7-C8 -96°; C6-N7-C8-N9 150°; hydrogen bond N15-H···O10 1.93 Å, 13.01
4: H24-N1-S2-O3 48°; N1-S2-C5-C6 -168°; S2-C5-C6-N7 -65°; C5-C6-N7-C8 -73°; C6-N7-C8-N9 -29°; hydrogen bond N15-H···O4 1.94 Å, 15.60
5: H24-N1-S2-O3 -134°; N1-S2-C5-C6 -179°; S2-C5-C6-N7 179°; C5-C6-N7-C8 91°; C6-N7-C8-N9 -150°; hydrogen bond N15-H···O10 1.95 Å, 19.56

NS(=O)(=O)C1(CNCc2nnc3cnccc3n2)CCCCC1

1: H24-N1-S2-O3 21°; N1-S2-C5-C6 62°; S2-C5-C6-N7 -82°; C5-C6-N7-C8 165°; C6-N7-C8-C9 -65°; S2 on C5 equatorial; C6 on C5 axial; hydrogen bond N1-H···N18 2.19 Å, 0.00
2: H24-N1-S2-O3 -154°; N1-S2-C5-C6 -50°; S2-C5-C6-N7 -65°; C5-C6-N7-C8 174°; C6-N7-C8-C9 -65°; S2 on C5 axial; C6 on C5 equatorial; hydrogen bond N1-H···N10 2.16 Å; hydrogen bond N7-H···O4 2.06 Å, 2.78
3: H24-N1-S2-O3 132°; N1-S2-C5-C6 179°; S2-C5-C6-N7 -79°; C5-C6-N7-C8 -179°; C6-N7-C8-C9 178°; S2 on C5 equatorial; C6 on C5 axial; hydrogen bond N7-H···O4 2.23 Å, 11.87
4: H24-N1-S2-O3 -105°; N1-S2-C5-C6 51°; S2-C5-C6-N7 63°; C5-C6-N7-C8 -172°; C6-N7-C8-C9 62°; hydrogen bond N1-H···N10 2.18 Å; hydrogen bond N7-H···O3 2.07 Å, 15.55
5: H24-N1-S2-O3 -2°; N1-S2-C5-C6 -58°; S2-C5-C6-N7 -176°; C5-C6-N7-C8 -166°; C6-N7-C8-C9 -60°; S2 on C5 axial; C6 on C5 equatorial, 18.76

NS(=O)(=O)[C@]1(CNc2cnc3ccncc3n2)CO[C@@H](CC=O)C1

1: H25-N1-S2-O3 -8°; N1-S2-C5-C6 -175°; S2-C5-C6-N7 73°; C5-C6-N7-C8 99°; C6-N7-C8-C9 -173°; hydrogen bond N7-H···O4 2.21 Å, 0.00
2: H25-N1-S2-O3 -136°; N1-S2-C5-C6 -176°; S2-C5-C6-N7 71°; C5-C6-N7-C8 156°; C6-N7-C8-C9 171°; hydrogen bond N7-H···O4 2.10 Å, 6.72
3: H25-N1-S2-O3 -127°; N1-S2-C5-C6 -175°; S2-C5-C6-N7 -173°; C5-C6-N7-C8 176°; C6-N7-C8-C9 171°; hydrogen bond N7-H···O23 2.00 Å, 12.66
4: H25-N1-S2-O3 -1°; N1-S2-C5-C6 -57°; S2-C5-C6-N7 -67°; C5-C6-N7-C8 -171°; C6-N7-C8-C9 -172°; hydrogen bond N7-H···O3 2.04 Å, 18.08
5: H25-N1-S2-O3 -133°; N1-S2-C5-C6 -60°; S2-C5-C6-N7 177°; C5-C6-N7-C8 -111°; C6-N7-C8-C9 -176°, 20.75